Deprotonation enthalpies of N#Cc1cccc2cc(N)[nH]c12, computed (isolated molecules, 298.15 K, from a machine-learned potential, ±0.02 eV)

| ion formed | atom | deprotonation enthalpy (eV) |
| --- | --- | --- |
| N#Cc1cccc2cc(N)[n-]c12 | N | 14.592 |
| N#Cc1cccc2cc([NH-])[nH]c12 | N | 14.952 |